**Bond lengths and angles of CC(C)(CC(N)=O)c1cc2cnccc2s1, calculated (isolated molecules, atoms numbered as in the SMILES, hydrogens last)**

bond	length (Å)
C1-C2	1.527
C2-C3	1.531
C2-C4	1.548
C4-C5	1.515
C5-N6	1.362
C5=O7	1.217
C2-C8	1.509
C8:C9	1.357
C9:C10	1.435
C10:C11	1.401
C11:N12	1.325
N12:C13	1.347
C13:C14	1.384
C14:C15	1.393
C15:S16	1.729
S16:C8	1.754
C15:C10	1.402

angle	value (degrees)
C1-C2-C3	109.0
C1-C2-C4	110.4
C1-C2-C8	110.2
C3-C2-C4	107.9
C3-C2-C8	110.1
C4-C2-C8	109.3
C2-C4-C5	113.1
C4-C5-N6	115.4
C4-C5-O7	122.3
N6-C5-O7	122.3
C2-C8-C9	128.8
C2-C8-S16	119.4
C9-C8-S16	111.7
C8-C9-C10	113.2